## Tautomers, calculated (gas phase, 298.15 K, ±0.6 kcal/mol)

{"tautomer_a": "O=C(C=C(O)Br)CCc1ccccc1", "tautomer_b": "O=C(Br)CC(=O)CCc1ccccc1", "delta_h_a_to_b_kcal_per_mol": -4.6, "delta_g_a_to_b_kcal_per_mol": -5.9}
{"tautomer_a": "O=C(C=C(O)Br)CCc1ccccc1", "tautomer_b": "O=C(Br)CC(O)=CCc1ccccc1", "delta_h_a_to_b_kcal_per_mol": 4.8, "delta_g_a_to_b_kcal_per_mol": 3.7}
{"tautomer_a": "O=C(C=C(O)Br)CCc1ccccc1", "tautomer_b": "OC(Br)=CC(O)=CCc1ccccc1", "delta_h_a_to_b_kcal_per_mol": 16.8, "delta_g_a_to_b_kcal_per_mol": 16.2}
{"tautomer_a": "O=C(C=C(O)Br)CCc1ccccc1", "tautomer_b": "O=C(Br)C=C(O)CCc1ccccc1", "delta_h_a_to_b_kcal_per_mol": -7.5, "delta_g_a_to_b_kcal_per_mol": -7.8}
{"tautomer_a": "O=C(C=C(O)Br)Cc1ccco1", "tautomer_b": "O=C(Br)CC(O)=Cc1ccco1", "delta_h_a_to_b_kcal_per_mol": -2.1, "delta_g_a_to_b_kcal_per_mol": -2.5}
{"tautomer_a": "O=C(C=C(O)Br)Cc1ccco1", "tautomer_b": "O=C(Br)C=C(O)Cc1ccco1", "delta_h_a_to_b_kcal_per_mol": -7.2, "delta_g_a_to_b_kcal_per_mol": -7.5}
{"tautomer_a": "O=C(C=C(O)Br)Cc1ccco1", "tautomer_b": "OC(Br)=CC(O)=Cc1ccco1", "delta_h_a_to_b_kcal_per_mol": 9.3, "delta_g_a_to_b_kcal_per_mol": 9.3}
{"tautomer_a": "O=C(C=C(O)Br)Cc1ccco1", "tautomer_b": "O=C(Br)CC(=O)Cc1ccco1", "delta_h_a_to_b_kcal_per_mol": -5.7, "delta_g_a_to_b_kcal_per_mol": -6.6}
{"tautomer_a": "O=C(C=C(O)C(F)(F)F)CCCO", "tautomer_b": "O=C(C=C(O)CCCO)C(F)(F)F", "delta_h_a_to_b_kcal_per_mol": 1.0, "delta_g_a_to_b_kcal_per_mol": 0.3}
{"tautomer_a": "O=C(C=C(O)C(F)(F)F)CCCO", "tautomer_b": "O=C(CC(O)=CCCO)C(F)(F)F", "delta_h_a_to_b_kcal_per_mol": 12.3, "delta_g_a_to_b_kcal_per_mol": 11.6}
{"tautomer_a": "O=C(C=C(O)C(F)(F)F)CCCO", "tautomer_b": "OCCC=C(O)C=C(O)C(F)(F)F", "delta_h_a_to_b_kcal_per_mol": 9.8, "delta_g_a_to_b_kcal_per_mol": 9.7}
{"tautomer_a": "O=C(C=C(O)C(F)(F)F)CCCO", "tautomer_b": "O=C(CCCO)CC(=O)C(F)(F)F", "delta_h_a_to_b_kcal_per_mol": 4.5, "delta_g_a_to_b_kcal_per_mol": 3.8}
{"tautomer_a": "O=C(C=C(O)C(F)F)Cc1ccco1", "tautomer_b": "O=C(CC(=O)C(F)F)Cc1ccco1", "delta_h_a_to_b_kcal_per_mol": 3.0, "delta_g_a_to_b_kcal_per_mol": 2.1}
{"tautomer_a": "O=C(C=C(O)C(F)F)Cc1ccco1", "tautomer_b": "OC(=CC(O)=C(F)F)Cc1ccco1", "delta_h_a_to_b_kcal_per_mol": 23.3, "delta_g_a_to_b_kcal_per_mol": 22.8}
{"tautomer_a": "O=C(C=C(O)C(F)F)Cc1ccco1", "tautomer_b": "OC(=Cc1ccco1)C=C(O)C(F)F", "delta_h_a_to_b_kcal_per_mol": 6.6, "delta_g_a_to_b_kcal_per_mol": 6.7}
{"tautomer_a": "O=C(C=C(O)C(F)F)Cc1ccco1", "tautomer_b": "O=C(C=C(O)Cc1ccco1)C(F)F", "delta_h_a_to_b_kcal_per_mol": -0.2, "delta_g_a_to_b_kcal_per_mol": -0.4}
{"tautomer_a": "O=C(C=C(O)C1CC1)CCl", "tautomer_b": "OC(=CC(O)=C1CC1)CCl", "delta_h_a_to_b_kcal_per_mol": 27.1, "delta_g_a_to_b_kcal_per_mol": 26.4}
{"tautomer_a": "O=C(C=C(O)C1CC1)CCl", "tautomer_b": "O=C(CCl)CC(=O)C1CC1", "delta_h_a_to_b_kcal_per_mol": 1.0, "delta_g_a_to_b_kcal_per_mol": 0.2}
{"tautomer_a": "O=C(C=C(O)C1CC1)CCl", "tautomer_b": "O=C(C=C(O)CCl)C1CC1", "delta_h_a_to_b_kcal_per_mol": -2.2, "delta_g_a_to_b_kcal_per_mol": -2.1}
{"tautomer_a": "O=C(C=C(O)C1CC1)CCl", "tautomer_b": "O=C(CC(O)=CCl)C1CC1", "delta_h_a_to_b_kcal_per_mol": 8.5, "delta_g_a_to_b_kcal_per_mol": 7.9}
{"tautomer_a": "O=C(C=C(O)C1CC1)CO", "tautomer_b": "O=C(CC(O)=CO)C1CC1", "delta_h_a_to_b_kcal_per_mol": 7.3, "delta_g_a_to_b_kcal_per_mol": 7.0}
{"tautomer_a": "O=C(C=C(O)C1CC1)CO", "tautomer_b": "O=CC(O)CC(O)=C1CC1", "delta_h_a_to_b_kcal_per_mol": 26.4, "delta_g_a_to_b_kcal_per_mol": 25.8}
{"tautomer_a": "O=C(C=C(O)C1CC1)CO", "tautomer_b": "OCC(O)=CC(O)=C1CC1", "delta_h_a_to_b_kcal_per_mol": 29.3, "delta_g_a_to_b_kcal_per_mol": 28.3}
{"tautomer_a": "O=C(C=C(O)C1CC1)CO", "tautomer_b": "O=C(CO)CC(O)=C1CC1", "delta_h_a_to_b_kcal_per_mol": 23.5, "delta_g_a_to_b_kcal_per_mol": 22.4}